Computed bond lengths and angles (isolated molecules, atoms numbered as in the SMILES, hydrogens last)

CCOC(=O)c1cccc(O)c1:

bond	length (Å)
C1-C2	1.506
C2-O3	1.439
O3-C4	1.340
C4=O5	1.207
C4-C6	1.488
C6:C7	1.392
C7:C8	1.391
C8:C9	1.387
C9:C10	1.393
C10-O11	1.363
C10:C12	1.387
C12:C6	1.394

angle	value (degrees)
C1-C2-O3	107.0
C2-O3-C4	114.9
O3-C4-O5	123.4
O3-C4-C6	112.5
O5-C4-C6	124.1
C4-C6-C7	122.2
C4-C6-C12	117.2
C7-C6-C12	120.6
C6-C7-C8	119.1
C7-C8-C9	120.8
C8-C9-C10	119.6
C9-C10-O11	117.2
C9-C10-C12	120.3
O11-C10-C12	122.5

O=C(O)CCC=C=CCl:

bond	length (Å)
O1=C2	1.204
C2-O3	1.347
C2-C4	1.503
C4-C5	1.524
C5-C6	1.505
C6=C7	1.308
C7=C8	1.303
C8-Cl9	1.738

angle	value (degrees)
O1-C2-O3	122.6
O1-C2-C4	125.8
O3-C2-C4	111.6
C2-C4-C5	112.8
C4-C5-C6	112.2
C5-C6-C7	123.4
C6-C7-C8	178.9
C7-C8-Cl9	122.2

O[C@H](Cc1cccnn1)n1ncnn1:

bond	length (Å)
O1-C2	1.378
C2-C3	1.530
C3-C4	1.503
C4:C5	1.396
C5:C6	1.375
C6:C7	1.394
C7:N8	1.328
N8:N9	1.329
C2-N10	1.474
N10:N11	1.323
N11:C12	1.326
C12:N13	1.348
N13:N14	1.311
N9:C4	1.333
N14:N10	1.320

angle	value (degrees)
O1-C2-C3	113.7
O1-C2-N10	111.2
C3-C2-N10	110.0
C2-C3-C4	113.8
C3-C4-C5	122.5
C3-C4-N9	115.4
C5-C4-N9	122.2
C4-C5-C6	117.3
C5-C6-C7	117.3
C6-C7-N8	123.5
C7-N8-N9	118.8
N8-N9-C4	120.9
C2-N10-N11	124.2
C2-N10-N14	121.8

COc1coc(S)n1:

bond	length (Å)
C1-O2	1.418
O2-C3	1.336
C3:C4	1.356
C4:O5	1.386
O5:C6	1.342
C6-S7	1.740
C6:N8	1.293
N8:C3	1.381

angle	value (degrees)
C1-O2-C3	113.3
O2-C3-C4	131.3
O2-C3-N8	118.4
C4-C3-N8	110.3
C3-C4-O5	106.6
C4-O5-C6	104.0
O5-C6-S7	115.8
O5-C6-N8	115.7
S7-C6-N8	128.5
C6-N8-C3	103.3

COC(=O)c1ccc2cc(OC(C)=O)oc2c1:

bond	length (Å)
C1-O2	1.430
O2-C3	1.344
C3=O4	1.207
C3-C5	1.484
C5:C6	1.404
C6:C7	1.385
C7:C8	1.397
C8:C9	1.441
C9:C10	1.354
C10-O11	1.350
O11-C12	1.373
C12-C13	1.495
C12=O14	1.195
C10:O15	1.356
O15:C16	1.371
C16:C17	1.378
C17:C5	1.395
C16:C8	1.397

angle	value (degrees)
C1-O2-C3	114.3
O2-C3-O4	123.0
O2-C3-C5	112.4
O4-C3-C5	124.6
C3-C5-C6	117.7
C3-C5-C17	121.1
C6-C5-C17	121.2
C5-C6-C7	121.4
C6-C7-C8	118.3
C7-C8-C9	135.1
C7-C8-C16	118.8
C9-C8-C16	106.1
C8-C9-C10	104.4
C9-C10-O11	136.1

C=C(C)CC(=O)O[C@H](C)CC1CC1:

bond	length (Å)
C1=C2	1.334
C2-C3	1.498
C2-C4	1.511
C4-C5	1.510
C5=O6	1.206
C5-O7	1.340
O7-C8	1.448
C8-C9	1.512
C8-C10	1.515
C10-C11	1.505
C11-C12	1.500
C12-C13	1.506
C13-C11	1.502

angle	value (degrees)
C1-C2-C3	122.9
C1-C2-C4	120.9
C3-C2-C4	116.2
C2-C4-C5	109.6
C4-C5-O6	124.8
C4-C5-O7	110.8
O6-C5-O7	124.4
C5-O7-C8	116.6
O7-C8-C9	109.4
O7-C8-C10	105.6
C9-C8-C10	113.4
C8-C10-C11	112.8
C10-C11-C12	119.4
C10-C11-C13	118.8